Calculated bonds broken and formed (isolated molecules, 298.15 K, bond dissociation enthalpies in kJ/mol, ±2 kJ/mol)

C=CCNC(=O)C(N)CN + hydrogen sulfide (S) -> NS + C=CCNC(=O)CCN: ΔH 57 kJ/mol
  broken: N-C in C=CCNC(=O)C(N)CN 359, S-H in hydrogen sulfide (S) 380
  formed: N-S in NS 279, C-H in C=CCNC(=O)CCN 403